## Deprotonation enthalpies (computed, isolated molecules, 298.15 K, from a machine-learned potential, ±0.02 eV)

### C=CCC(C)C(C)=O

ion formed: atom | deprotonation enthalpy (eV)
C=CCC(C)C([CH2-])=O: C | 15.766

### C=CCC(C)C(N)=O

C=CCC(C)C([NH-])=O: N | 15.554
C=CC[C-](C)C(N)=O: C | 16.182

### C=CCC(C)N[N+](=O)[O-]

C=CCC(C)[N-][N+](=O)[O-]: N | 14.733